**Bond strengths (calculated, isolated molecules, 298.15 K, machine-learned potential, ±0.5 kcal/mol)**

C=COCOC(F)(F)F:

{"bond": "C-O", "radicals_formed": "C=C[O] + [CH2]OC(F)(F)F", "bond_dissociation_enthalpy_kcal_per_mol": 68.3}
{"bond": "C-O", "radicals_formed": "[CH]=C + [O]COC(F)(F)F", "bond_dissociation_enthalpy_kcal_per_mol": 98.9}
{"bond": "C-O", "radicals_formed": "[CH2]OC=C + [O]C(F)(F)F", "bond_dissociation_enthalpy_kcal_per_mol": 99.1}
{"bond": "C-H", "radicals_formed": "C=CO[CH]OC(F)(F)F + [H]", "bond_dissociation_enthalpy_kcal_per_mol": 100.2}
{"bond": "C-O", "radicals_formed": "C=COC[O] + F[C](F)F", "bond_dissociation_enthalpy_kcal_per_mol": 101.4}
{"bond": "C-H", "radicals_formed": "C=[C]OCOC(F)(F)F + [H]", "bond_dissociation_enthalpy_kcal_per_mol": 110.3}
{"bond": "C-H", "radicals_formed": "[CH]=COCOC(F)(F)F + [H]", "bond_dissociation_enthalpy_kcal_per_mol": 113.3}
{"bond": "C-F", "radicals_formed": "C=COCO[C](F)F + [F]", "bond_dissociation_enthalpy_kcal_per_mol": 127.6}

C=COCP(C)C:

{"bond": "C-O", "radicals_formed": "C=C[O] + [CH2]P(C)C", "bond_dissociation_enthalpy_kcal_per_mol": 59.1}
{"bond": "C-P", "radicals_formed": "[CH2]OC=C + C[P]C", "bond_dissociation_enthalpy_kcal_per_mol": 70.3}
{"bond": "C-P", "radicals_formed": "C=COC[P]C + [CH3]", "bond_dissociation_enthalpy_kcal_per_mol": 75.7}
{"bond": "C-O", "radicals_formed": "[CH]=C + CP(C)C[O]", "bond_dissociation_enthalpy_kcal_per_mol": 93.3}
{"bond": "C-H", "radicals_formed": "C=CO[CH]P(C)C + [H]", "bond_dissociation_enthalpy_kcal_per_mol": 94.4}
{"bond": "C-H", "radicals_formed": "[CH2]P(C)COC=C + [H]", "bond_dissociation_enthalpy_kcal_per_mol": 98.5}
{"bond": "C-H", "radicals_formed": "C=[C]OCP(C)C + [H]", "bond_dissociation_enthalpy_kcal_per_mol": 109.9}
{"bond": "C-H", "radicals_formed": "[CH]=COCP(C)C + [H]", "bond_dissociation_enthalpy_kcal_per_mol": 112.9}